Bonds broken and formed (calculated, isolated molecules, 298.15 K, bond dissociation enthalpies in kJ/mol, ±2 kJ/mol)

N=C(CC=O)OCO + hydrogen bromide, Br → OCBr + N=C(O)CC=O; broken C-O in N=C(CC=O)OCO 358.9, Br-H in hydrogen bromide, Br 364.7; formed C-Br in OCBr 287.5, O-H in N=C(O)CC=O 423.9; ΔH 723.6 - 711.4 = 12.2 kJ/mol